**Proton affinities, computed (gas phase, 298.15 K, from a machine-learned potential, ±0.5 kcal/mol)**

N#CN1CCOC(C2CC2)C1

| ion formed | atom | proton affinity (kcal/mol) |
| --- | --- | --- |
| [NH+]#CN1CCOC(C2CC2)C1 | N | 206.8 |
| N#C[NH+]1CCOC(C2CC2)C1 | N | 192.0 |
| N#CN1CC[OH+]C(C2CC2)C1 | O | 190.6 |

CC(=O)NC1CC(=O)N(C(C)C)C1

| ion formed | atom | proton affinity (kcal/mol) |
| --- | --- | --- |
| CC(=O)NC1CC(=[OH+])N(C(C)C)C1 | O | 224.8 |
| CC(=[OH+])NC1CC(=O)N(C(C)C)C1 | O | 217.3 |